**Conformers, computed (gas phase, atoms numbered as in the SMILES, hydrogens last, machine-learned potential, ±0.4 kJ/mol)**

C=CO[C@H](/C=C\NC(C)=O)CC(=O)O

conformer: shape | ΔE (kJ/mol)
1: C1-C2-O3-C4 5°; C2-O3-C4-C5 -75°; O3-C4-C5-C6 -34°; C5-C6-N7-C8 -179°; C6-N7-C8-C9 180° | 0.00
2: C1-C2-O3-C4 173°; C2-O3-C4-C5 -75°; O3-C4-C5-C6 -27°; C5-C6-N7-C8 178°; C6-N7-C8-C9 -177° | 0.23
3: C1-C2-O3-C4 -168°; C2-O3-C4-C5 -145°; O3-C4-C5-C6 -1°; C5-C6-N7-C8 -179°; C6-N7-C8-C9 -177° | 5.06
4: C1-C2-O3-C4 4°; C2-O3-C4-C5 -76°; O3-C4-C5-C6 139°; C5-C6-N7-C8 -178°; C6-N7-C8-C9 -177° | 5.35
5: C1-C2-O3-C4 -148°; C2-O3-C4-C5 -165°; O3-C4-C5-C6 -28°; C5-C6-N7-C8 -176°; C6-N7-C8-C9 179° | 9.06

C=CO[C@H](/C=C/NC(C)=O)OC(C)=O

1: C1-C2-O3-C4 0°; C2-O3-C4-C5 -167°; O3-C4-C5-C6 129°; C5-C6-N7-C8 178°; C6-N7-C8-C9 -178° | 0.00
2: C1-C2-O3-C4 -166°; C2-O3-C4-C5 -166°; O3-C4-C5-C6 124°; C5-C6-N7-C8 -180°; C6-N7-C8-C9 -180° | 2.40
3: C1-C2-O3-C4 -2°; C2-O3-C4-C5 -166°; O3-C4-C5-C6 142°; C5-C6-N7-C8 -175°; C6-N7-C8-C9 -1° | 2.42
4: C1-C2-O3-C4 -4°; C2-O3-C4-C5 -165°; O3-C4-C5-C6 0°; C5-C6-N7-C8 -180°; C6-N7-C8-C9 -177° | 3.45
5: C1-C2-O3-C4 -168°; C2-O3-C4-C5 -163°; O3-C4-C5-C6 -127°; C5-C6-N7-C8 179°; C6-N7-C8-C9 176° | 3.82

C=CO[C@H](/C=C/O)CC(=O)O

1: C1-C2-O3-C4 0°; C2-O3-C4-C5 -79°; O3-C4-C5-C6 126°; C5-C6-O7-H18 1°; O3-C4-C8-C9 -67° | 0.00
2: C1-C2-O3-C4 0°; C2-O3-C4-C5 -78°; O3-C4-C5-C6 130°; C5-C6-O7-H18 -1°; O3-C4-C8-C9 -180° | 1.37
3: C1-C2-O3-C4 1°; C2-O3-C4-C5 -160°; O3-C4-C5-C6 129°; C5-C6-O7-H18 -180°; O3-C4-C8-C9 -165° | 3.02
4: C1-C2-O3-C4 -175°; C2-O3-C4-C5 -67°; O3-C4-C5-C6 130°; C5-C6-O7-H18 -179°; O3-C4-C8-C9 -167° | 5.58
5: C1-C2-O3-C4 -158°; C2-O3-C4-C5 -163°; O3-C4-C5-C6 128°; C5-C6-O7-H18 1°; O3-C4-C8-C9 -170° | 5.79

C=CO[C@H](/C=C/O)[Si](C)(C)C

1: C1-C2-O3-C4 -1°; C2-O3-C4-C5 -76°; O3-C4-C5-C6 131°; C5-C6-O7-H18 1°; O3-C4-Si8-C9 -56° | 0.00
2: C1-C2-O3-C4 -174°; C2-O3-C4-C5 -68°; O3-C4-C5-C6 122°; C5-C6-O7-H18 1°; O3-C4-Si8-C9 -53° | 2.38
3: C1-C2-O3-C4 6°; C2-O3-C4-C5 -80°; O3-C4-C5-C6 -12°; C5-C6-O7-H18 -174°; O3-C4-Si8-C9 179° | 4.88
4: C1-C2-O3-C4 177°; C2-O3-C4-C5 -75°; O3-C4-C5-C6 -14°; C5-C6-O7-H18 0°; O3-C4-Si8-C9 178° | 5.02
5: C1-C2-O3-C4 -4°; C2-O3-C4-C5 -143°; O3-C4-C5-C6 121°; C5-C6-O7-H18 1°; O3-C4-Si8-C9 -178° | 6.20